**Effects of one substituent (computed, isolated molecules, 298.15 K, ±2 kJ/mol)**

Bond dissociation enthalpy

substituent: molecule | product | bond dissociation enthalpy (kJ/mol)
- H: N#CCC(=O)CO | N#CCC(=O)C[O] + [H] | 453
- carboxy: N#CCC(=O)C(O)C(=O)O | N#CCC(=O)C([O])C(=O)O + [H] | 469
- 4-nitrophenyl: N#CCC(=O)C(O)c1ccc([N+](=O)[O-])cc1 | N#CCC(=O)C([O])c1ccc([N+](=O)[O-])cc1 + [H] | 456
- isopropyl: CC(C)C(O)C(=O)CC#N | CC(C)C([O])C(=O)CC#N + [H] | 448
- nitro: N#CCC(=O)C(O)[N+](=O)[O-] | N#CCC(=O)C([O])[N+](=O)[O-] + [H] | 455
- methoxymethyl: COCC(O)C(=O)CC#N | COCC([O])C(=O)CC#N + [H] | 455

- methyl: Cc1cccc(P(C)(C)=O)c1 | Cc1cccc([P](C)=O)c1 + [CH3] | 357
- propynyl: CC#Cc1cccc(P(C)(C)=O)c1 | CC#Cc1cccc([P](C)=O)c1 + [CH3] | 358
- cyano: CP(C)(=O)c1cccc(C#N)c1 | [CH3] + C[P](=O)c1cccc(C#N)c1 | 359
- vinyl: C=Cc1cccc(P(C)(C)=O)c1 | C=Cc1cccc([P](C)=O)c1 + [CH3] | 357
- acetoxy: CC(=O)Oc1cccc(P(C)(C)=O)c1 | CC(=O)Oc1cccc([P](C)=O)c1 + [CH3] | 358
- 2-oxopropyl: CC(=O)Cc1cccc(P(C)(C)=O)c1 | CC(=O)Cc1cccc([P](C)=O)c1 + [CH3] | 358
- difluoromethyl: CP(C)(=O)c1cccc(C(F)F)c1 | [CH3] + C[P](=O)c1cccc(C(F)F)c1 | 358
- hydroxymethyl: CP(C)(=O)c1cccc(CO)c1 | [CH3] + C[P](=O)c1cccc(CO)c1 | 357
- methoxycarbonyl: COC(=O)c1cccc(P(C)(C)=O)c1 | COC(=O)c1cccc([P](C)=O)c1 + [CH3] | 358
- phenoxy: CP(C)(=O)c1cccc(Oc2ccccc2)c1 | [CH3] + C[P](=O)c1cccc(Oc2ccccc2)c1 | 358
- aminomethyl: CP(C)(=O)c1cccc(CN)c1 | [CH3] + C[P](=O)c1cccc(CN)c1 | 357
- ethyl: CCc1cccc(P(C)(C)=O)c1 | CCc1cccc([P](C)=O)c1 + [CH3] | 357
- 2-hydroxyethyl: CP(C)(=O)c1cccc(CCO)c1 | [CH3] + C[P](=O)c1cccc(CCO)c1 | 357
- propargyl: C#CCc1cccc(P(C)(C)=O)c1 | C#CCc1cccc([P](C)=O)c1 + [CH3] | 358
- amino: CP(C)(=O)c1cccc(N)c1 | [CH3] + C[P](=O)c1cccc(N)c1 | 357
- cyanomethyl: CP(C)(=O)c1cccc(CC#N)c1 | [CH3] + C[P](=O)c1cccc(CC#N)c1 | 358
- 4-methoxyphenyl: COc1ccc(-c2cccc(P(C)(C)=O)c2)cc1 | COc1ccc(-c2cccc([P](C)=O)c2)cc1 + [CH3] | 357
- methoxy: COc1cccc(P(C)(C)=O)c1 | COc1cccc([P](C)=O)c1 + [CH3] | 357
- methylsulfinyl: CS(=O)c1cccc(P(C)(C)=O)c1 | C[P](=O)c1cccc(S(C)=O)c1 + [CH3] | 359
- silyl: CP(C)(=O)c1cccc([SiH3])c1 | [CH3] + C[P](=O)c1cccc([SiH3])c1 | 358

Deprotonation enthalpy

substituent: molecule | product | deprotonation enthalpy (kJ/mol)
- cyano: CC(=O)Nc1cccc(OCC#N)c1 | CC(=O)Nc1cccc(O[CH-]C#N)c1 | 1503
- formyl: CC(=O)Nc1cccc(OCC=O)c1 | CC(=O)Nc1cccc(O[CH-]C=O)c1 | 1479
- methylsulfonyl: CC(=O)Nc1cccc(OCS(C)(=O)=O)c1 | CC(=O)Nc1cccc(O[CH-]S(C)(=O)=O)c1 | 1489
- carboxy: CC(=O)Nc1cccc(OCC(=O)O)c1 | CC(=O)Nc1cccc(O[CH-]C(=O)O)c1 | 1492
- carbamoyl: CC(=O)Nc1cccc(OCC(N)=O)c1 | CC(=O)Nc1cccc(O[CH-]C(N)=O)c1 | 1532
- acetyl: CC(=O)COc1cccc(NC(C)=O)c1 | CC(=O)[CH-]Oc1cccc(NC(C)=O)c1 | 1492
- nitro: CC(=O)Nc1cccc(OC[N+](=O)[O-])c1 | CC(=O)Nc1cccc(O[CH-][N+](=O)[O-])c1 | 1449
- methoxycarbonyl: COC(=O)COc1cccc(NC(C)=O)c1 | COC(=O)[CH-]Oc1cccc(NC(C)=O)c1 | 1499